## Computed proton affinities (gas phase, 298.15 K, machine-learned potential, ±3 kJ/mol)

### O=C(CC(CCO)C(=O)c1cnoc1)Nc1nnco1

{"ion_formed": "O=C(CC(CCO)C(=O)c1cnoc1)Nc1[nH+]nco1", "atom": "N", "proton_affinity_kj_per_mol": 959}
{"ion_formed": "O=C(c1cnoc1)C(CCO)CC(=[OH+])Nc1nnco1", "atom": "O", "proton_affinity_kj_per_mol": 906}
{"ion_formed": "O=C(CC(CCO)C(=O)c1cnoc1)Nc1n[nH+]co1", "atom": "N", "proton_affinity_kj_per_mol": 895}
{"ion_formed": "O=C(CC(CCO)C(=O)c1c[nH+]oc1)Nc1nnco1", "atom": "N", "proton_affinity_kj_per_mol": 876}
{"ion_formed": "O=C(CC(CCO)C(=[OH+])c1cnoc1)Nc1nnco1", "atom": "O", "proton_affinity_kj_per_mol": 869}

### CC(=O)C(NC(=O)c1ccccc1)C(C)(C)C

{"ion_formed": "CC(=O)C(NC(=[OH+])c1ccccc1)C(C)(C)C", "atom": "O", "proton_affinity_kj_per_mol": 922}

### C=Cc1cccc(C(=O)CCC)c1

{"ion_formed": "C=Cc1cccc(C(=[OH+])CCC)c1", "atom": "O", "proton_affinity_kj_per_mol": 875}

### COC(=O)c1ccc(S(C)(=O)=O)cn1

{"ion_formed": "COC(=O)c1ccc(S(C)(=O)=O)c[nH+]1", "atom": "N", "proton_affinity_kj_per_mol": 913}
{"ion_formed": "COC(=[OH+])c1ccc(S(C)(=O)=O)cn1", "atom": "O", "proton_affinity_kj_per_mol": 859}
{"ion_formed": "COC(=O)c1ccc(S(C)(=O)=[OH+])cn1", "atom": "O", "proton_affinity_kj_per_mol": 795}

### CC(C)CC(=O)Nc1cccc(C(C)C)c1

{"ion_formed": "CC(C)CC(=[OH+])Nc1cccc(C(C)C)c1", "atom": "O", "proton_affinity_kj_per_mol": 918}

### CN(C)c1c[nH]c2cc(C=O)ccc12

{"ion_formed": "C[NH+](C)c1c[nH]c2cc(C=O)ccc12", "atom": "N", "proton_affinity_kj_per_mol": 937}
{"ion_formed": "CN(C)c1c[nH]c2cc(C=[OH+])ccc12", "atom": "O", "proton_affinity_kj_per_mol": 903}